Computed effects of one substituent (gas phase, 298.15 K, ±0.02 eV):

**Bond dissociation enthalpy**

substituent,molecule,product,bond dissociation enthalpy (eV)
ethynyl,C#CCPCCl,C#CC[P]CCl + [H],3.523
acetamido,CC(=O)NCPCCl,CC(=O)NC[P]CCl + [H],3.559
methoxy,COCPCCl,COC[P]CCl + [H],3.551
silyl,[SiH3]CPCCl,[SiH3]C[P]CCl + [H],3.473
phenyl,ClCPCc1ccccc1,ClC[P]Cc1ccccc1 + [H],3.519
methoxymethyl,COCCPCCl,COCC[P]CCl + [H],3.558
cyanomethyl,N#CCCPCCl,N#CCC[P]CCl + [H],3.546
cyano,N#CCPCCl,N#CC[P]CCl + [H],3.525
H,CPCCl,C[P]CCl + [H],3.522

substituent,molecule,product,bond dissociation enthalpy (eV)
fluoro,COC(O)(F)CSC,CO[C](F)CSC + [OH],4.684
ethynyl,C#CC(O)(CSC)OC,C#C[C](CSC)OC + [OH],3.770
methylsulfonyl,COC(O)(CSC)S(C)(=O)=O,CO[C](CSC)S(C)(=O)=O + [OH],4.201
H,COC(O)CSC,CO[CH]CSC + [OH],4.321
isopropyl,COC(O)(CSC)C(C)C,CO[C](CSC)C(C)C + [OH],4.238
4-methylphenyl,COC(O)(CSC)c1ccc(C)cc1,CO[C](CSC)c1ccc(C)cc1 + [OH],4.031

**Proton affinity**

substituent,molecule,product,proton affinity (eV)
ethynyl,C#CCC(=O)OCC(=O)O,C#CCC(=O)[OH+]CC(=O)O,7.655
nitroamino,O=C(O)COC(=O)CN[N+](=O)[O-],O=C(O)C[OH+]C(=O)CN[N+](=O)[O-],7.635
bromo,O=C(O)COC(=O)CBr,O=C(O)C[OH+]C(=O)CBr,7.768
methyl,CCC(=O)OCC(=O)O,CCC(=O)[OH+]CC(=O)O,7.971
cyclopropyl,O=C(O)COC(=O)CC1CC1,O=C(O)C[OH+]C(=O)CC1CC1,8.042
mercapto,O=C(O)COC(=O)CS,O=C(O)C[OH+]C(=O)CS,7.913
nitrosooxy,O=NOCC(=O)OCC(=O)O,O=NOCC(=O)[OH+]CC(=O)O,7.830
benzyl,O=C(O)COC(=O)CCc1ccccc1,O=C(O)C[OH+]C(=O)CCc1ccccc1,8.193
chloro,O=C(O)COC(=O)CCl,O=C(O)C[OH+]C(=O)CCl,7.729
fluoro,O=C(O)COC(=O)CF,O=C(O)C[OH+]C(=O)CF,7.684
trifluoromethyl,O=C(O)COC(=O)CC(F)(F)F,O=C(O)C[OH+]C(=O)CC(F)(F)F,7.603
phenyl,O=C(O)COC(=O)Cc1ccccc1,O=C(O)C[OH+]C(=O)Cc1ccccc1,7.986